# Conformers, computed (isolated molecules, atoms numbered as in the SMILES, hydrogens last, from a machine-learned potential, ±0.4 kJ/mol)

## C[Si](C)(C)[C@H]1C(=O)N[C@H]1CC(=O)O

| conformer | shape | ΔE (kJ/mol) |
| --- | --- | --- |
| 1 | C1-Si2-C5-C6 78°; N8-C9-C10-C11 -65°; C9-C10-C11-O12 4°; C10-C11-O13-H28 -179° | 0.00 |
| 2 | C1-Si2-C5-C6 75°; N8-C9-C10-C11 -65°; C9-C10-C11-O12 4°; C10-C11-O13-H28 -179° | 0.07 |
| 3 | C1-Si2-C5-C6 79°; N8-C9-C10-C11 -180°; C9-C10-C11-O12 9°; C10-C11-O13-H28 -179° | 4.53 |
| 4 | C1-Si2-C5-C6 -45°; N8-C9-C10-C11 -75°; C9-C10-C11-O12 -123°; C10-C11-O13-H28 -180° | 7.84 |

## CN[C@H]1[C@@H](NC(=O)CF)CN[C@@H]1Sc1ccnnn1

| conformer | shape | ΔE (kJ/mol) |
| --- | --- | --- |
| 1 | C1-N2-C3-C4 166°; C3-C4-N5-C6 -169°; C4-N5-C6-O7 -1°; N5-C6-C8-F9 1°; N11-C12-S13-C14 66° | 0.00 |
| 2 | C1-N2-C3-C4 -76°; C3-C4-N5-C6 -170°; C4-N5-C6-O7 -4°; N5-C6-C8-F9 0°; N11-C12-S13-C14 66° | 11.17 |
| 3 | C1-N2-C3-C4 75°; C3-C4-N5-C6 -101°; C4-N5-C6-O7 3°; N5-C6-C8-F9 -1°; N11-C12-S13-C14 -64° | 14.87 |
| 4 | C1-N2-C3-C4 77°; C3-C4-N5-C6 -177°; C4-N5-C6-O7 -4°; N5-C6-C8-F9 -4°; N11-C12-S13-C14 -64°; hydrogen bond N11-H···N19 2.24 Å | 18.18 |
| 5 | C1-N2-C3-C4 176°; C3-C4-N5-C6 -176°; C4-N5-C6-O7 -6°; N5-C6-C8-F9 -3°; N11-C12-S13-C14 -51° | 23.64 |

## CN[C@@H]1[C@H](NC(=O)CF)CN[C@@H]1Sc1ccnnn1

| conformer | shape | ΔE (kJ/mol) |
| --- | --- | --- |
| 1 | C1-N2-C3-C4 -68°; C3-C4-N5-C6 174°; C4-N5-C6-O7 5°; N5-C6-C8-F9 4°; N11-C12-S13-C14 159°; hydrogen bond N2-H···N19 2.15 Å | 0.00 |
| 2 | C1-N2-C3-C4 -67°; C3-C4-N5-C6 174°; C4-N5-C6-O7 1°; N5-C6-C8-F9 4°; N11-C12-S13-C14 67° | 3.37 |
| 3 | C1-N2-C3-C4 -150°; C3-C4-N5-C6 154°; C4-N5-C6-O7 -4°; N5-C6-C8-F9 -1°; N11-C12-S13-C14 163° | 9.84 |
| 4 | C1-N2-C3-C4 -72°; C3-C4-N5-C6 119°; C4-N5-C6-O7 0°; N5-C6-C8-F9 -1°; N11-C12-S13-C14 -61°; hydrogen bond N11-H···N19 2.29 Å | 17.23 |
| 5 | C1-N2-C3-C4 -164°; C3-C4-N5-C6 -77°; C4-N5-C6-O7 1°; N5-C6-C8-F9 0°; N11-C12-S13-C14 70° | 19.15 |

## C=C[C@H](OC/C=C\CC(C)=O)[Si](C)(C)C

| conformer | shape | ΔE (kJ/mol) |
| --- | --- | --- |
| 1 | C1-C2-C3-O4 19°; C2-C3-O4-C5 75°; C3-O4-C5-C6 76°; O4-C5-C6-C7 -106°; C6-C7-C8-C9 111° | 0.00 |
| 2 | C1-C2-C3-O4 -137°; C2-C3-O4-C5 67°; C3-O4-C5-C6 -175°; O4-C5-C6-C7 -109°; C6-C7-C8-C9 103° | 1.90 |
| 3 | C1-C2-C3-O4 -141°; C2-C3-O4-C5 70°; C3-O4-C5-C6 74°; O4-C5-C6-C7 -112°; C6-C7-C8-C9 -120° | 2.10 |
| 4 | C1-C2-C3-O4 -147°; C2-C3-O4-C5 71°; C3-O4-C5-C6 76°; O4-C5-C6-C7 -128°; C6-C7-C8-C9 136° | 2.79 |
| 5 | C1-C2-C3-O4 -139°; C2-C3-O4-C5 70°; C3-O4-C5-C6 -178°; O4-C5-C6-C7 4°; C6-C7-C8-C9 -170° | 7.18 |

## N[C@H](O)[C@H](O)CC=O

| conformer | shape | ΔE (kJ/mol) |
| --- | --- | --- |
| 1 | H9-N1-C2-O3 65°; N1-C2-O3-H12 -77°; N1-C2-C4-O5 64°; C2-C4-O5-H14 173°; C2-C4-C6-C7 179°; hydrogen bond O3-H···O5 2.25 Å; hydrogen bond O5-H···O8 2.10 Å | 0.00 |
| 2 | H9-N1-C2-O3 -71°; N1-C2-O3-H12 -170°; N1-C2-C4-O5 177°; C2-C4-O5-H14 177°; C2-C4-C6-C7 175°; hydrogen bond O3-H···O5 2.17 Å; hydrogen bond O5-H···O8 2.06 Å | 3.26 |
| 3 | H9-N1-C2-O3 57°; N1-C2-O3-H12 -83°; N1-C2-C4-O5 75°; C2-C4-O5-H14 -99°; C2-C4-C6-C7 71°; hydrogen bond O3-H···O5 2.17 Å; hydrogen bond O5-H···O8 1.90 Å | 4.41 |
| 4 | H9-N1-C2-O3 50°; N1-C2-O3-H12 161°; N1-C2-C4-O5 -65°; C2-C4-O5-H14 45°; C2-C4-C6-C7 49°; hydrogen bond O3-H···O8 2.19 Å | 5.67 |
| 5 | H9-N1-C2-O3 46°; N1-C2-O3-H12 177°; N1-C2-C4-O5 -54°; C2-C4-O5-H14 38°; C2-C4-C6-C7 -79°; hydrogen bond O3-H···O8 2.05 Å; hydrogen bond O5-H···N1 2.15 Å | 11.29 |

## c1nnc2cc3ccc(Sc4ccc5c(c4)CC5)cc3cc2n1

| conformer | shape | ΔE (kJ/mol) |
| --- | --- | --- |
| 1 | C8-C9-S10-C11 -179°; C9-S10-C11-C12 -90° | 0.00 |
| 2 | C8-C9-S10-C11 -177°; C9-S10-C11-C12 -95° | 0.05 |
| 3 | C8-C9-S10-C11 -37°; C9-S10-C11-C12 128° | 3.80 |
| 4 | C8-C9-S10-C11 37°; C9-S10-C11-C12 -121° | 3.81 |
| 5 | C8-C9-S10-C11 -40°; C9-S10-C11-C12 -54° | 4.12 |